Proton affinities, calculated (isolated molecules, 298.15 K, ±1.9 kJ/mol):

C=CC(C)CC#N

| ion formed | atom | proton affinity (kJ/mol) |
| --- | --- | --- |
| C=CC(C)CC#[NH+] | N | 807 |

NC1CCC(CCO)C1

| ion formed | atom | proton affinity (kJ/mol) |
| --- | --- | --- |
| [NH3+]C1CCC(CCO)C1 | N | 972 |

CC(=O)NCNCS

| ion formed | atom | proton affinity (kJ/mol) |
| --- | --- | --- |
| CC(=O)NC[NH2+]CS | N | 926 |
| CC(=[OH+])NCNCS | O | 911 |